**Bonds broken and formed (calculated, gas phase, 298.15 K, bond dissociation enthalpies in kJ/mol, machine-learned potential, ±2 kJ/mol)**

CC(=O)CNc1cccc(O)c1 + [H][H] (hydrogen) → O=CCNc1cccc(O)c1 + C (methane)
Broken: C-C in CC(=O)CNc1cccc(O)c1 365.0, H-H in [H][H] (hydrogen) 435.4
Formed: C-H in O=CCNc1cccc(O)c1 382.4, C-H in C (methane) 438.0
ΔH = 800.4 - 820.4 = -20.0 kJ/mol